Electron affinities of radicals, calculated (isolated molecules, 298.15 K, ±2 kJ/mol)

| radical | anion | electron affinity (kJ/mol) |
| --- | --- | --- |
| C[C](C=O)CCN(C)C | C[C-](C=O)CCN(C)C | 149.0 |
| C[C](CCBr)C(N)=O | C[C-](CCBr)C(N)=O | 168.0 |
| C[C](CCC#N)C(N)=O | C[C-](CCC#N)C(N)=O | 168.6 |
| CC(C[CH]C#N)C(N)=O | CC(C[CH-]C#N)C(N)=O | 187.9 |
| C[C](CCBr)C(=O)O | C[C-](CCBr)C(=O)O | 189.8 |
| C[C](C=O)CC[N+](=O)[O-] | C[C-](C=O)CC[N+](=O)[O-] | 205.1 |
| CC(CCBr)C([NH])=O | CC(CCBr)C([NH-])=O | 308.7 |
| CC(CCC#N)C([NH])=O | CC(CCC#N)C([NH-])=O | 311.0 |
| CC(CCBr)C([O])=O | CC(CCBr)C(=O)[O-] | 356.8 |